Calculated vibrations (isolated molecules, harmonic)

**CO[C@H]1CC[C@H](B(O)O)C1, C6H13BO3**

Frequencies (harmonic, cm-1): 15, 30, 104, 116, 155, 213, 239, 292, 328, 426, 442, 473, 504, 553, 558, 660, 696, 814, 828, 861, 920, 943, 956, 969, 1001, 1008, 1042, 1077, 1107, 1140, 1180, 1187, 1190, 1235, 1247, 1265, 1289, 1325, 1330, 1348, 1358, 1387, 1397, 1432, 1478, 1482, 1484, 1500, 1509, 1518, 2991, 2999, 3036, 3046, 3046, 3052, 3056, 3094, 3108, 3116, 3135, 3865, 3872
Zero-point energy: 521 kJ/mol
Entropy at 298.15 K (vibrations below 60 cm^-1 counted as 60): 427.5 J/(mol K)
Rotational constants (GHz): 3.069, 0.637, 0.620

**CO[C@H]1CC[C@@H](B(O)O)C1, C6H13BO3**

Frequencies (harmonic, cm-1): 62, 100, 131, 152, 179, 214, 254, 313, 341, 412, 455, 485, 574, 626, 687, 717, 794, 812, 835, 850, 923, 952, 966, 977, 1024, 1041, 1071, 1100, 1124, 1152, 1178, 1184, 1190, 1208, 1244, 1257, 1279, 1319, 1321, 1342, 1356, 1399, 1417, 1445, 1480, 1485, 1494, 1502, 1515, 1518, 3014, 3027, 3036, 3042, 3065, 3073, 3077, 3092, 3097, 3119, 3144, 3602, 3850
Zero-point energy: 525 kJ/mol
Entropy at 298.15 K (vibrations below 60 cm^-1 counted as 60): 412.0 J/(mol K)
Rotational constants (GHz): 1.953, 1.053, 0.836

**CO[C@H]1CC[C@@H](C#CCl)NC1, C8H12ClNO**

Frequencies (harmonic, cm-1): 46, 68, 103, 143, 219, 233, 253, 278, 290, 297, 381, 397, 436, 473, 499, 515, 699, 728, 780, 822, 856, 904, 941, 977, 1016, 1069, 1089, 1109, 1136, 1167, 1173, 1188, 1219, 1234, 1247, 1300, 1332, 1352, 1365, 1378, 1392, 1408, 1415, 1475, 1480, 1488, 1491, 1497, 1507, 1532, 2295, 2915, 2929, 3014, 3028, 3061, 3063, 3087, 3094, 3100, 3120, 3137, 3534
Zero-point energy: 507 kJ/mol
Entropy at 298.15 K (vibrations below 60 cm^-1 counted as 60): 438.3 J/(mol K)
Rotational constants (GHz): 2.276, 0.372, 0.367